Geometry and vibrations, computed (isolated molecules, Å, at the energy minimum)

**CC(C)(C)[C@@H]1CC[C@H](C2CC2)C1=O, C12H20O**

Vibrational wavenumbers, cm⁻¹: 32, 59, 73, 135, 166, 190, 236, 244, 268, 274, 292, 297, 316, 343, 375, 390, 418, 477, 526, 585, 622, 653, 758, 781, 819, 835, 849, 893, 928, 932, 950, 952, 961, 966, 979, 1005, 1040, 1046, 1050, 1070, 1074, 1081, 1131, 1133, 1148, 1195, 1199, 1222, 1227, 1235, 1266, 1276, 1288, 1293, 1314, 1322, 1344, 1358, 1400, 1402, 1422, 1428, 1476, 1485, 1492, 1497, 1498, 1507, 1514, 1515, 1518, 1529, 1786, 2989, 3024, 3026, 3030, 3043, 3050, 3071, 3093, 3098, 3100, 3103, 3108, 3114, 3115, 3141, 3144, 3148, 3153, 3231, 3244
Zero-point energy: 186.4 kcal/mol
Entropy at 298.15 K (vibrations below 60 cm^-1 counted as 60): 477.8 J/(mol K)
Rotational constants (GHz): 1.410, 0.533, 0.486

33
CC(C)(C)[C@@H]1CC[C@H](C2CC2)C1=O
C 1.5881 -0.5976 2.6293
C 1.4161 -0.8423 1.1299
C 2.7534 -1.3118 0.5568
C 0.3634 -1.9298 0.9136
C 0.9916 0.4771 0.4537
C -0.1612 1.2514 1.1055
C -0.7173 2.1303 -0.0214
C -0.6783 1.2194 -1.2485
C -1.8960 0.3276 -1.3480
C -3.0648 0.7886 -2.1727
C -2.2007 -0.3503 -2.6484
C 0.5588 0.3573 -1.0112
O 1.0997 -0.3056 -1.8646
H 1.9794 -1.4956 3.1094
H 2.2920 0.2162 2.8131
H 0.6427 -0.3456 3.1096
H 3.0558 -2.2453 1.0345
H 3.5317 -0.5702 0.7465
H 2.6863 -1.4715 -0.5164
H -0.6129 -1.6261 1.2953
H 0.2616 -2.1747 -0.1435
H 0.6541 -2.8374 1.4438
H 1.8699 1.1366 0.4328
H 0.1608 1.8320 1.9673
H -0.9322 0.5588 1.4498
H -0.0608 2.9893 -0.1727
H -1.7186 2.5048 0.1854
H -0.5629 1.7556 -2.1915
H -2.1360 -0.2287 -0.4501
H -4.0592 0.5592 -1.8229
H -2.9674 1.7380 -2.6787
H -1.5217 -0.1643 -3.4668
H -2.6153 -1.3459 -2.6189

**CC(C)(C)[C@@H]1CC[C@@H](C2CCC2)C1=O, C13H22O**

Vibrational wavenumbers, cm⁻¹: 18, 58, 78, 99, 124, 169, 194, 234, 248, 255, 268, 289, 315, 319, 344, 372, 385, 410, 459, 514, 555, 567, 649, 712, 734, 786, 803, 826, 894, 914, 925, 936, 946, 952, 953, 958, 963, 990, 997, 1019, 1040, 1045, 1072, 1098, 1120, 1149, 1162, 1180, 1203, 1208, 1234, 1247, 1256, 1258, 1261, 1270, 1286, 1290, 1294, 1301, 1316, 1320, 1346, 1360, 1400, 1402, 1406, 1428, 1482, 1485, 1490, 1492, 1498, 1499, 1508, 1514, 1515, 1517, 1529, 1782, 2984, 2986, 3023, 3027, 3029, 3031, 3035, 3045, 3048, 3062, 3066, 3093, 3099, 3101, 3105, 3107, 3110, 3113, 3116, 3124, 3140, 3144
Zero-point energy: 204.5 kcal/mol
Entropy at 298.15 K (vibrations below 60 cm^-1 counted as 60): 499.2 J/(mol K)
Rotational constants (GHz): 1.572, 0.371, 0.329

36
CC(C)(C)[C@@H]1CC[C@@H](C2CCC2)C1=O
C -1.1946 -1.3696 -2.3269
C -1.3692 -1.9758 -0.9349
C -0.5547 -3.2659 -0.8371
C -2.8430 -2.3148 -0.7112
C -0.9146 -0.9891 0.1583
C -1.8067 0.2312 0.4163
C -0.8800 1.2296 1.1144
C 0.4369 1.0991 0.3518
C 1.6741 1.5631 1.0817
C 3.0193 1.6650 0.3298
C 3.3265 2.9348 1.1534
C 1.8109 3.0651 1.4220
C 0.4749 -0.3747 -0.0362
O 1.4654 -0.9563 -0.4139
H -1.7609 -0.4436 -2.4369
H -1.5564 -2.0676 -3.0828
H -0.1454 -1.1632 -2.5366
H -0.8856 -3.9744 -1.5982
H -0.6961 -3.7320 0.1398
H 0.5060 -3.0727 -0.9739
H -3.1599 -3.0820 -1.4188
H -3.0038 -2.7000 0.2974
H -3.4849 -1.4447 -0.8501
H -0.8404 -1.5506 1.0999
H -2.6864 -0.0126 1.0078
H -2.1514 0.6530 -0.5309
H -0.7259 0.9282 2.1544
H -1.2699 2.2457 1.1190
H 0.3524 1.6512 -0.5948
H 1.8060 0.9669 1.9892
H 2.8506 1.9065 -0.7202
H 3.6994 0.8208 0.3909
H 3.8275 3.7607 0.6542
H 3.8671 2.6908 2.0667
H 1.4834 3.4049 2.4024
H 1.3295 3.6728 0.6538

**CC(C)(C)[C@@H]1CC[C@H](C2CCC2)C1=O, C13H22O**

Vibrational wavenumbers, cm⁻¹: 30, 59, 68, 117, 128, 172, 188, 231, 236, 266, 277, 289, 317, 326, 358, 371, 380, 411, 474, 524, 575, 601, 648, 660, 754, 786, 799, 846, 873, 910, 936, 940, 942, 951, 952, 961, 964, 979, 1002, 1026, 1042, 1048, 1070, 1088, 1114, 1129, 1148, 1195, 1202, 1210, 1226, 1244, 1256, 1261, 1266, 1272, 1281, 1289, 1293, 1301, 1315, 1323, 1346, 1359, 1392, 1400, 1401, 1428, 1482, 1485, 1490, 1492, 1497, 1498, 1508, 1514, 1515, 1517, 1529, 1780, 2986, 3022, 3026, 3030, 3031, 3044, 3051, 3052, 3066, 3068, 3070, 3092, 3097, 3097, 3100, 3107, 3112, 3112, 3113, 3122, 3135, 3142
Zero-point energy: 204.7 kcal/mol
Entropy at 298.15 K (vibrations below 60 cm^-1 counted as 60): 497.2 J/(mol K)
Rotational constants (GHz): 1.248, 0.435, 0.402

36
CC(C)(C)[C@@H]1CC[C@H](C2CCC2)C1=O
C 0.2713 1.6588 1.5593
C 0.7635 0.3354 2.1459
C 2.2220 0.4873 2.5785
C -0.0734 -0.0131 3.3772
C 0.6667 -0.7986 1.1057
C 1.6599 -0.7542 -0.0627
C 0.9953 -1.5891 -1.1646
C -0.4859 -1.2254 -1.0660
C -0.8297 0.0361 -1.8473
C -2.2986 0.5117 -1.8923
C -2.0720 0.9076 -3.3678
C -0.8573 -0.0465 -3.3915
C -0.6930 -0.9507 0.4166
O -1.7764 -0.8606 0.9467
H 0.8600 1.9588 0.6909
H -0.7760 1.5934 1.2645
H 0.3611 2.4495 2.3050
H 2.6125 -0.4547 2.9690
H 2.8590 0.8042 1.7525
H 2.2992 1.2363 3.3681
H 0.2780 -0.9431 3.8282
H -1.1227 -0.1329 3.1199
H 0.0195 0.7774 4.1237
H 0.8158 -1.7489 1.6369
H 2.6412 -1.1358 0.2111
H 1.7944 0.2743 -0.4034
H 1.4092 -1.3912 -2.1530
H 1.1346 -2.6508 -0.9533
H -1.1572 -2.0240 -1.3858
H -0.1853 0.8637 -1.5365
H -2.9762 -0.3371 -1.8039
H -2.6081 1.2813 -1.1896
H -2.8772 0.7201 -4.0740
H -1.7572 1.9463 -3.4551
H 0.0299 0.2625 -3.9403
H -1.1468 -1.0480 -3.7126

**CC(C)(C)[C@@H]1CC[C@H](CC#N)C1=O, C11H17NO**

Vibrational wavenumbers, cm⁻¹: 39, 55, 88, 128, 153, 182, 231, 250, 260, 264, 290, 318, 325, 345, 366, 370, 401, 459, 516, 562, 582, 604, 684, 777, 795, 852, 882, 908, 941, 952, 953, 962, 975, 995, 1024, 1044, 1056, 1099, 1104, 1140, 1166, 1210, 1215, 1245, 1264, 1288, 1300, 1310, 1324, 1328, 1349, 1364, 1380, 1400, 1404, 1431, 1474, 1486, 1493, 1498, 1499, 1510, 1516, 1517, 1530, 1790, 2296, 2969, 3023, 3027, 3037, 3054, 3065, 3068, 3074, 3094, 3099, 3104, 3106, 3111, 3118, 3126, 3128, 3139
Zero-point energy: 164.2 kcal/mol
Entropy at 298.15 K (vibrations below 60 cm^-1 counted as 60): 477.0 J/(mol K)
Rotational constants (GHz): 1.244, 0.592, 0.578

30
CC(C)(C)[C@@H]1CC[C@H](CC#N)C1=O
C 1.7847 2.0454 0.5994
C 0.9847 1.2335 -0.4198
C -0.3313 1.9498 -0.7244
C 1.8049 1.1231 -1.7054
C 0.7390 -0.1837 0.1282
C 0.1843 -1.2288 -0.8478
C -0.3228 -2.3703 0.0474
C -0.8617 -1.6879 1.3094
C -2.3861 -1.5536 1.3878
C -2.9529 -0.9703 0.1705
N -3.3643 -0.5140 -0.8089
C -0.2160 -0.2968 1.3086
O -0.4840 0.5491 2.1271
H 2.7475 1.5706 0.7996
H 1.2438 2.1424 1.5376
H 1.9802 3.0440 0.2064
H -0.1201 2.9211 -1.1734
H -0.9095 2.1169 0.1827
H -0.9486 1.3878 -1.4259
H 2.7295 0.5678 -1.5346
H 1.2469 0.6236 -2.4973
H 2.0715 2.1188 -2.0613
H 1.6971 -0.5674 0.5103
H 0.9333 -1.5729 -1.5566
H -0.6438 -0.8037 -1.4158
H 0.5067 -3.0260 0.3121
H -1.0759 -2.9798 -0.4506
H -0.5456 -2.1954 2.2216
H -2.6468 -0.9137 2.2306
H -2.8445 -2.5296 1.5423